# Reaction thermochemistry (calculated, gas phase, 298.15 K, ±0.03 eV)

| reaction | type | ΔH (eV) | Gibbs energy of reaction (eV) | log10 K |
| --- | --- | --- | --- | --- |
| CSN1CC(S)CC1=O + chlorine (ClCl) → CSN1C(=O)CC(S)C1Cl + hydrogen chloride (Cl) | chlorination of a saturated carbon | -1.449 | -1.409 | 23.8 |
| CSN1CC(S)CC1=O + chlorine (ClCl) → CSN1CC(S)C(Cl)C1=O + hydrogen chloride (Cl) | chlorination of a saturated carbon | -1.186 | -1.153 | 19.5 |
| CSN1CC([N+](=O)[O-])CC1=O + chlorine (ClCl) → O=C1CC([N+](=O)[O-])CN1SCCl + hydrogen chloride (Cl) | chlorination of a saturated carbon | -1.182 | -1.124 | 19.0 |
| CSN1CC([N+](=O)[O-])CC1=O + 3 hydrogen ([H][H]) → CSN1CC(N)CC1=O + 2 water (O) | reduction of the nitro group with hydrogen | -4.582 | -4.437 | 75.0 |
| CSN1CC([N+](=O)[O-])CC1=O + chlorine (ClCl) → CSN1CC(Cl)([N+](=O)[O-])CC1=O + hydrogen chloride (Cl) | chlorination of a saturated carbon | -1.066 | -1.026 | 17.3 |
| CSN1CCCC1=O + chlorine (ClCl) → CSN1CC(Cl)CC1=O + hydrogen chloride (Cl) | chlorination of a saturated carbon | -1.266 | -1.247 | 21.1 |
| CSN1CCCC1=O + chlorine (ClCl) → CSN1C(=O)CCC1Cl + hydrogen chloride (Cl) | chlorination of a saturated carbon | -1.458 | -1.420 | 24.0 |
| N#CC1CC(=O)N(C#N)C1 + chlorine (ClCl) → N#CN1CC(Cl)(C#N)CC1=O + hydrogen chloride (Cl) | chlorination of a saturated carbon | -1.029 | -0.995 | 16.8 |
| N#CC1CC(=O)N(C#N)C1 + water (O) → N#CC1CC(=O)N(C(N)=O)C1 | addition of water to the C≡N bond | -1.706 | -1.190 | 20.1 |
| N#CC1CC(=O)N(C#N)C1 + methane (C) → hydrogen cyanide (C#N) + CC1CC(=O)N(C#N)C1 | exchange of groups with methane | 0.171 | 0.161 | -2.7 |
| N#CC1CC(=O)N(C#N)C1 + water (O) → N#CN1CC(C(N)=O)CC1=O | addition of water to the C≡N bond | -0.904 | -0.423 | 7.2 |
| N#CC1CC(=O)N(CN)C1 + methane (C) → hydrogen cyanide (C#N) + CC1CC(=O)N(CN)C1 | exchange of groups with methane | 0.297 | 0.284 | -4.8 |
| N#CC1CC(=O)N(CN)C1 + water (O) → NCN1CC(C(N)=O)CC1=O | addition of water to the C≡N bond | -0.854 | -0.329 | 5.6 |
| N#CC1CC(=O)N(CN)C1 + chlorine (ClCl) → N#CC1CN(CN)C(=O)C1Cl + hydrogen chloride (Cl) | chlorination of a saturated carbon | -1.088 | -1.058 | 17.9 |
| N#CC1CC(=O)N(CN)C1 + chlorine (ClCl) → N#CC1CC(=O)N(C(N)Cl)C1 + hydrogen chloride (Cl) | chlorination of a saturated carbon | -1.425 | -1.372 | 23.2 |
| N#CC1CC(=O)N(CO)C1 + methane (C) → hydrogen cyanide (C#N) + CC1CC(=O)N(CO)C1 | exchange of groups with methane | 0.280 | 0.268 | -4.5 |
| N#CC1CC(=O)N(CO)C1 + water (O) → NC(=O)C1CC(=O)N(CO)C1 | addition of water to the C≡N bond | -0.821 | -0.303 | 5.1 |
| N#CC1CC(=O)N(CO)C1 → N#CC1CC(=O)N(C=O)C1 + hydrogen ([H][H]) | loss of hydrogen from the alcohol | 0.438 | 0.071 | -1.2 |
| N#CC1CC(=O)N(CO)C1 + chlorine (ClCl) → N#CC1CC(=O)N(C(O)Cl)C1 + hydrogen chloride (Cl) | chlorination of a saturated carbon | -1.406 | -1.348 | 22.8 |
| N#CC1CC(=O)N(F)C1 + water (O) → NC(=O)C1CC(=O)N(F)C1 | addition of water to the C≡N bond | -0.876 | -0.398 | 6.7 |
| N#CC1CC(=O)N(F)C1 + chlorine (ClCl) → N#CC1(Cl)CC(=O)N(F)C1 + hydrogen chloride (Cl) | chlorination of a saturated carbon | -0.991 | -0.964 | 16.3 |
| N#CC1CC(=O)N(F)C1 + methane (C) → hydrogen cyanide (C#N) + CC1CC(=O)N(F)C1 | exchange of groups with methane | 0.210 | 0.197 | -3.3 |
| N#CC1CC(=O)N(F)C1 + chlorine (ClCl) → N#CC1CN(F)C(=O)C1Cl + hydrogen chloride (Cl) | chlorination of a saturated carbon | -1.023 | -1.005 | 17.0 |
| N#CC1CC(=O)N(N)C1 + chlorine (ClCl) → N#CC1(Cl)CC(=O)N(N)C1 + hydrogen chloride (Cl) | chlorination of a saturated carbon | -1.058 | -1.031 | 17.4 |
| N#CC1CC(=O)N(N)C1 + water (O) → NC(=O)C1CC(=O)N(N)C1 | addition of water to the C≡N bond | -0.817 | -0.341 | 5.8 |
| N#CC1CC(=O)N(N)C1 + methane (C) → hydrogen cyanide (C#N) + CC1CC(=O)N(N)C1 | exchange of groups with methane | 0.284 | 0.272 | -4.6 |
| N#CC1CC(=O)N(N)C1 + chlorine (ClCl) → N#CC1CC(=O)N(N)C1Cl + hydrogen chloride (Cl) | chlorination of a saturated carbon | -1.351 | -1.330 | 22.5 |
| N#CC1CC(=O)N([N+](=O)[O-])C1 + chlorine (ClCl) → N#CC1CN([N+](=O)[O-])C(=O)C1Cl + hydrogen chloride (Cl) | chlorination of a saturated carbon | -1.025 | -1.000 | 16.9 |
| N#CC1CC(=O)N([N+](=O)[O-])C1 + water (O) → NC(=O)C1CC(=O)N([N+](=O)[O-])C1 | addition of water to the C≡N bond | -0.898 | -0.418 | 7.1 |
| N#CC1CC(=O)N([N+](=O)[O-])C1 + chlorine (ClCl) → N#CC1CC(=O)N([N+](=O)[O-])C1Cl + hydrogen chloride (Cl) | chlorination of a saturated carbon | -1.191 | -1.161 | 19.6 |
| N#CC1CC(=O)N([N+](=O)[O-])C1 + methane (C) → hydrogen cyanide (C#N) + CC1CC(=O)N([N+](=O)[O-])C1 | exchange of groups with methane | 0.176 | 0.164 | -2.8 |
| N#CC1CC(=O)N(c2ccccc2)C1 + methane (C) → hydrogen cyanide (C#N) + CC1CC(=O)N(c2ccccc2)C1 | exchange of groups with methane | 0.273 | 0.260 | -4.4 |
| N#CC1CC(=O)N(c2ccccc2)C1 + nitric acid (O[N+](=O)[O-]) → N#CC1CC(=O)N(c2ccccc2[N+](=O)[O-])C1 + water (O) | nitration of the aromatic ring with nitric acid | -1.122 | -1.043 | 17.6 |
| N#CC1CC(=O)N(c2ccccc2)C1 + water (O) → NC(=O)C1CC(=O)N(c2ccccc2)C1 | addition of water to the C≡N bond | -0.833 | -0.353 | 6.0 |
| N#CC1CC(=O)N(c2ccccc2)C1 + nitric acid (O[N+](=O)[O-]) → N#CC1CC(=O)N(c2cccc([N+](=O)[O-])c2)C1 + water (O) | nitration of the aromatic ring with nitric acid | -1.303 | -1.236 | 20.9 |
| N#CC1CNC(=O)C1 + methane (C) → hydrogen cyanide (C#N) + CC1CNC(=O)C1 | exchange of groups with methane | 0.292 | 0.280 | -4.7 |
| N#CC1CNC(=O)C1 + chlorine (ClCl) → N#CC1CC(=O)NC1Cl + hydrogen chloride (Cl) | chlorination of a saturated carbon | -1.337 | -1.312 | 22.2 |
| N#CC1CNC(=O)C1 + chlorine (ClCl) → N#CC1CNC(=O)C1Cl + hydrogen chloride (Cl) | chlorination of a saturated carbon | -1.076 | -1.051 | 17.8 |
| N#CC1CNC(=O)C1 + water (O) → NC(=O)C1CNC(=O)C1 | addition of water to the C≡N bond | -0.815 | -0.343 | 5.8 |
| N#CN1CC(Br)CC1=O → N#CN1C=CCC1=O + hydrogen bromide (Br) | loss of hydrogen bromide | 0.611 | 0.141 | -2.4 |
| N#CN1CC(Br)CC1=O + chlorine (ClCl) → N#CN1C(=O)CC(Br)C1Cl + hydrogen chloride (Cl) | chlorination of a saturated carbon | -1.279 | -1.252 | 21.2 |
| N#CN1CC(Br)CC1=O + chlorine (ClCl) → N#CN1CC(Cl)(Br)CC1=O + hydrogen chloride (Cl) | chlorination of a saturated carbon | -1.091 | -1.057 | 17.9 |
| N#CN1CC(Br)CC1=O → N#CN1CC=CC1=O + hydrogen bromide (Br) | loss of hydrogen bromide | 0.508 | 0.039 | -0.7 |